Relaxed molecules: computed positions (Å); atoms in the order of the SMILES, hydrogens last

COOCCC(C)=O

Bonds of each atom but hydrogen, with their lengths:
C1: O2 1.42, H9 1.08, H10 1.09, H11 1.09
O2: C1 1.42, O3 1.45
O3: O2 1.45, C4 1.41
C4: O3 1.41, C5 1.52, H12 1.09, H13 1.10
C5: C4 1.52, C6 1.52, H14 1.08, H15 1.10
C6: C5 1.52, C7 1.50, O8 1.21
C7: C6 1.50, H16 1.10, H17 1.09, H18 1.09
O8: C6 1.21

Angles: C1–O2–O3 105°, O2–O3–C4 105°, O3–C4–C5 114°, C4–C5–C6 115°, C5–C6–C7 117°, C5–C6–O8 121°, C7–C6–O8 122°

atom x y z
C1 -2.22 -0.18 -0.93
O2 -1.33 0.75 -0.34
O3 -1.41 0.51 1.09
C4 -0.07 0.52 1.54
C5 0.74 -0.67 1.06
C6 1.03 -0.68 -0.43
C7 1.79 0.49 -0.99
O8 0.70 -1.62 -1.12
H9 -2.20 0.05 -1.99
H10 -3.23 -0.03 -0.54
H11 -1.88 -1.20 -0.76
H12 -0.16 0.50 2.63
H13 0.40 1.47 1.26
H14 1.69 -0.66 1.58
H15 0.21 -1.60 1.31
H16 2.63 0.76 -0.34
H17 1.13 1.35 -1.06
H18 2.16 0.24 -1.98

CC(=O)/C=C/C=C/S(C)(=O)=O

Bonds of each atom but hydrogen, with their lengths:
C1: C2 1.51, H12 1.08, H13 1.09, H14 1.09
C2: C1 1.51, O3 1.22, C4 1.48
O3: C2 1.22
C4: C2 1.48, C5 1.34, H15 1.08
C5: C4 1.34, C6 1.45, H16 1.09
C6: C5 1.45, C7 1.34, H17 1.08
C7: C6 1.34, S8 1.75, H18 1.09
S8: C7 1.75, C9 1.77, O10 1.43, O11 1.43
C9: S8 1.77, H19 1.09, H20 1.08, H21 1.09
O10: S8 1.43
O11: S8 1.43

Angles: C1–C2–O3 122°, C1–C2–C4 116°, O3–C2–C4 122°, C2–C4–C5 121°, C4–C5–C6 123°, C5–C6–C7 123°, C6–C7–S8 120°, C7–S8–C9 103°, C7–S8–O10 109°, C7–S8–O11 108°, C9–S8–O10 108°, C9–S8–O11 107°, O10–S8–O11 121°

C4=C5 E: C2 and C6 on opposite sides
C6=C7 E: C5 and S8 on opposite sides

atom x y z
C1 -0.49 2.13 3.94
C2 -0.48 2.17 2.43
O3 -0.77 3.18 1.81
C4 -0.11 0.91 1.74
C5 -0.02 0.86 0.40
C6 0.35 -0.34 -0.32
C7 0.46 -0.39 -1.65
S8 0.99 -1.86 -2.44
C9 -0.42 -2.33 -3.40
O10 1.21 -2.86 -1.44
O11 2.03 -1.51 -3.36
H12 -0.76 3.10 4.34
H13 -1.19 1.37 4.29
H14 0.50 1.85 4.30
H15 0.09 0.03 2.34
H16 -0.22 1.77 -0.16
H17 0.55 -1.24 0.25
H18 0.31 0.47 -2.30
H19 -0.12 -3.23 -3.94
H20 -0.67 -1.54 -4.09
H21 -1.25 -2.55 -2.73

OOC/C=C/[C@@H]1CO1

Bonds of each atom but hydrogen, with their lengths:
O1: O2 1.45, H9 0.97
O2: O1 1.45, C3 1.43
C3: O2 1.43, C4 1.49, H10 1.09, H11 1.10
C4: C3 1.49, C5 1.34, H12 1.08
C5: C4 1.34, C6 1.48, H13 1.08
C6: C5 1.48, C7 1.48, O8 1.42, H14 1.08
C7: C6 1.48, O8 1.43, H15 1.08, H16 1.08
O8: C6 1.42, C7 1.43

Angles: O1–O2–C3 107°, O2–C3–C4 112°, C3–C4–C5 123°, C4–C5–C6 123°, C5–C6–C7 121°, C5–C6–O8 117°, C7–C6–O8 59°, C6–C7–O8 59°, C6–O8–C7 62°

C4=C5 E: C3 and C6 on opposite sides

atom x y z
O1 -2.50 -1.65 -1.10
O2 -2.31 -1.86 0.32
C3 -0.90 -1.78 0.56
C4 -0.39 -0.39 0.44
C5 0.51 -0.03 -0.48
C6 1.03 1.35 -0.61
C7 1.89 1.95 0.43
O8 0.52 2.32 0.30
H9 -2.64 -0.69 -1.12
H10 -0.38 -2.47 -0.11
H11 -0.81 -2.15 1.59
H12 -0.79 0.36 1.11
H13 0.90 -0.76 -1.18
H14 1.16 1.72 -1.62
H15 2.12 1.36 1.30
H16 2.60 2.72 0.16

COc1ccc(C=C=CC(F)F)cc1

Bonds of each atom but hydrogen, with their lengths:
C1: O2 1.41, H15 1.08, H16 1.09, H17 1.09
O2: C1 1.41, C3 1.36
C3: O2 1.36, C4 1.41, C14 1.40
C4: C3 1.41, C5 1.37, H18 1.08
C5: C4 1.37, C6 1.40, H19 1.08
C6: C5 1.40, C7 1.47, C13 1.39
C7: C6 1.47, C8 1.30, H20 1.09
C8: C7 1.30, C9 1.31
C9: C8 1.31, C10 1.49, H21 1.08
C10: C9 1.49, F11 1.37, F12 1.36, H22 1.09
F11: C10 1.37
F12: C10 1.36
C13: C6 1.39, C14 1.39, H23 1.08
C14: C3 1.40, C13 1.39, H24 1.08

Angles: C1–O2–C3 117°, O2–C3–C4 116°, O2–C3–C14 124°, C4–C3–C14 120°, C3–C4–C5 120°, C4–C5–C6 121°, C5–C6–C7 122°, C5–C6–C13 118°, C7–C6–C13 120°, C6–C7–C8 125°, C7–C8–C9 179°, C8–C9–C10 122°, C9–C10–F11 110°, C9–C10–F12 110°, F11–C10–F12 106°, C6–C13–C14 122°, C3–C14–C13 119°

atom x y z
C1 2.15 -0.50 -4.12
O2 1.09 -1.04 -3.36
C3 0.80 -0.44 -2.18
C4 -0.25 -1.01 -1.44
C5 -0.61 -0.47 -0.23
C6 0.06 0.64 0.30
C7 -0.30 1.23 1.60
C8 -1.27 0.82 2.37
C9 -2.23 0.39 3.15
C10 -1.99 -0.66 4.18
F11 -2.31 -0.18 5.42
F12 -2.81 -1.72 3.97
C13 1.10 1.19 -0.44
C14 1.48 0.67 -1.67
H15 2.24 -1.12 -5.00
H16 3.09 -0.53 -3.56
H17 1.94 0.53 -4.41
H18 -0.76 -1.87 -1.85
H19 -1.42 -0.92 0.33
H20 0.29 2.08 1.93
H21 -3.24 0.77 3.08
H22 -0.96 -1.01 4.20
H23 1.63 2.05 -0.05
H24 2.29 1.12 -2.22

OCC/C=C/[C@@H](O)CCl

Bonds of each atom but hydrogen, with their lengths:
O1: C2 1.41, H10 0.95
C2: O1 1.41, C3 1.52, H11 1.09, H12 1.10
C3: C2 1.52, C4 1.50, H13 1.09, H14 1.09
C4: C3 1.50, C5 1.33, H15 1.09
C5: C4 1.33, C6 1.49, H16 1.09
C6: C5 1.49, O7 1.41, C8 1.52, H17 1.09
O7: C6 1.41, H18 0.97
C8: C6 1.52, Cl9 1.79, H19 1.09, H20 1.09
Cl9: C8 1.79

Angles: O1–C2–C3 112°, C2–C3–C4 111°, C3–C4–C5 125°, C4–C5–C6 124°, C5–C6–O7 107°, C5–C6–C8 109°, O7–C6–C8 111°, C6–C8–Cl9 110°

C6 [C@@H]: H17, O7, C8 clockwise seen from C5
C4=C5 E: C3 and C6 on opposite sides

atom x y z
O1 -1.68 0.41 2.53
C2 -2.51 0.75 1.44
C3 -2.14 -0.01 0.18
C4 -0.76 0.36 -0.28
C5 0.32 -0.40 -0.12
C6 1.69 0.01 -0.54
O7 2.54 -0.14 0.58
C8 2.15 -0.87 -1.69
Cl9 3.81 -0.43 -2.19
H10 -0.77 0.50 2.26
H11 -3.53 0.50 1.74
H12 -2.47 1.83 1.25
H13 -2.87 0.21 -0.60
H14 -2.18 -1.08 0.38
H15 -0.64 1.35 -0.72
H16 0.23 -1.38 0.34
H17 1.68 1.05 -0.88
H18 3.45 0.00 0.28
H19 1.51 -0.74 -2.56
H20 2.18 -1.92 -1.39

C=C/C=C(\C(=O)C(F)F)c1ccccc1

Bonds of each atom but hydrogen, with their lengths:
C1: C2 1.35, H16 1.08, H17 1.08
C2: C1 1.35, C3 1.45, H18 1.08
C3: C2 1.45, C4 1.35, H19 1.08
C4: C3 1.35, C5 1.49, C10 1.48
C5: C4 1.49, O6 1.21, C7 1.53
O6: C5 1.21
C7: C5 1.53, F8 1.36, F9 1.36, H20 1.09
F8: C7 1.36
F9: C7 1.36
C10: C4 1.48, C11 1.39, C15 1.40
C11: C10 1.39, C12 1.40, H21 1.07
C12: C11 1.40, C13 1.39, H22 1.08
C13: C12 1.39, C14 1.39, H23 1.09
C14: C13 1.39, C15 1.39, H24 1.09
C15: C10 1.40, C14 1.39, H25 1.08

Angles: C1–C2–C3 121°, C2–C3–C4 127°, C3–C4–C5 120°, C3–C4–C10 120°, C5–C4–C10 119°, C4–C5–O6 124°, C4–C5–C7 119°, O6–C5–C7 117°, C5–C7–F8 111°, C5–C7–F9 110°, F8–C7–F9 108°, C4–C10–C11 121°, C4–C10–C15 120°, C11–C10–C15 120°, C10–C11–C12 120°, C11–C12–C13 120°, C12–C13–C14 120°, C13–C14–C15 121°, C10–C15–C14 120°

C3=C4 Z: C2 and C5 on the same side

atom x y z
C1 -2.53 3.35 -0.47
C2 -1.43 2.65 -0.81
C3 -1.06 1.45 -0.08
C4 0.01 0.65 -0.30
C5 0.99 0.98 -1.37
O6 1.36 2.10 -1.63
C7 1.54 -0.15 -2.25
F8 0.65 -1.17 -2.36
F9 2.68 -0.65 -1.71
C10 0.20 -0.58 0.51
C11 -0.87 -1.43 0.77
C12 -0.69 -2.56 1.57
C13 0.56 -2.84 2.11
C14 1.63 -2.00 1.84
C15 1.46 -0.87 1.05
H16 -2.82 4.24 -1.01
H17 -3.16 3.04 0.35
H18 -0.80 2.99 -1.62
H19 -1.74 1.16 0.71
H20 1.77 0.24 -3.24
H21 -1.83 -1.23 0.33
H22 -1.53 -3.21 1.76
H23 0.70 -3.72 2.73
H24 2.61 -2.21 2.26
H25 2.30 -0.22 0.85